# Computed proton affinities of CC(=O)OCOC(=O)OCC(C)C (isolated molecules, 298.15 K, machine-learned potential, ±0.6 kcal/mol)

ion formed: atom, proton affinity (kcal/mol)
- CC(=O)OCOC(=[OH+])OCC(C)C: O, 209.1
- CC(=[OH+])OCOC(=O)OCC(C)C: O, 208.1